Vibrations of C#C/C=C(/[C@@]1(C)Oc2oc(C(C)(C)C)nc2S1)[Si](C)(C)C, C16H23NO2SSi, computed (isolated molecules, harmonic)

Harmonic vibrations (cm^-1): 21, 24, 37, 47, 92, 97, 114, 133, 145, 150, 156, 164, 177, 181, 199, 210, 218, 220, 225, 233, 252, 264, 276, 278, 290, 304, 317, 334, 338, 355, 379, 395, 426, 442, 466, 495, 504, 556, 594, 605, 632, 634, 649, 656, 664, 688, 698, 709, 716, 737, 774, 779, 795, 846, 859, 868, 871, 879, 899, 924, 952, 963, 971, 996, 1034, 1054, 1056, 1068, 1112, 1145, 1170, 1247, 1254, 1261, 1283, 1284, 1289, 1292, 1322, 1349, 1400, 1404, 1410, 1431, 1440, 1456, 1463, 1465, 1467, 1471, 1483, 1483, 1489, 1492, 1494, 1495, 1506, 1510, 1521, 1592, 1609, 1696, 2153, 3028, 3028, 3029, 3033, 3036, 3044, 3046, 3105, 3106, 3108, 3112, 3114, 3121, 3123, 3124, 3130, 3131, 3131, 3132, 3133, 3142, 3159, 3459
Zero-point energy: 222.4 kcal/mol
Entropy at 298.15 K (vibrations below 60 cm^-1 counted as 60): 685.8 J/(mol K)
Rotational constants (GHz): 0.610, 0.145, 0.135